Conformers, computed (isolated molecules, atoms numbered as in the SMILES, hydrogens last, machine-learned potential, ±0.4 kJ/mol)

C#CCCO/C=C/CC(C)=O

{"conformer": "1", "shape": "C2-C3-C4-O5 -179°; C3-C4-O5-C6 -179°; C4-O5-C6-C7 -1°; C6-C7-C8-C9 -126°; C7-C8-C9-C10 169°", "delta_e_kj_per_mol": 0.0}
{"conformer": "2", "shape": "C2-C3-C4-O5 180°; C3-C4-O5-C6 -180°; C4-O5-C6-C7 -1°; C6-C7-C8-C9 -110°; C7-C8-C9-C10 -56°", "delta_e_kj_per_mol": 2.6}
{"conformer": "3", "shape": "C2-C3-C4-O5 -67°; C3-C4-O5-C6 -180°; C4-O5-C6-C7 -1°; C6-C7-C8-C9 -126°; C7-C8-C9-C10 168°", "delta_e_kj_per_mol": 3.0}
{"conformer": "4", "shape": "C2-C3-C4-O5 -67°; C3-C4-O5-C6 178°; C4-O5-C6-C7 1°; C6-C7-C8-C9 115°; C7-C8-C9-C10 -84°", "delta_e_kj_per_mol": 3.2}
{"conformer": "5", "shape": "C2-C3-C4-O5 67°; C3-C4-O5-C6 -178°; C4-O5-C6-C7 -1°; C6-C7-C8-C9 116°; C7-C8-C9-C10 -86°", "delta_e_kj_per_mol": 3.4}

O=C[C@H]1CCC[C@H]1O

{"conformer": "1", "shape": "O1-C2-C3-C4 -122°; C6-C7-O8-H18 172°; hydrogen bond O8-H···O1 2.07 Å", "delta_e_kj_per_mol": 0.0}
{"conformer": "2", "shape": "O1-C2-C3-C4 -117°; C6-C7-O8-H18 63°; hydrogen bond O8-H···O1 2.09 Å", "delta_e_kj_per_mol": 6.2}
{"conformer": "3", "shape": "O1-C2-C3-C4 128°; C6-C7-O8-H18 -62°", "delta_e_kj_per_mol": 9.1}
{"conformer": "4", "shape": "O1-C2-C3-C4 -4°; C6-C7-O8-H18 56°", "delta_e_kj_per_mol": 9.6}
{"conformer": "5", "shape": "O1-C2-C3-C4 -6°; C6-C7-O8-H18 -60°", "delta_e_kj_per_mol": 11.5}

18
O=C[C@H]1CCC[C@H]1O conformer 1, 0.0 kJ/mol
O 2.7816 0.2310 -0.7280
C 2.0914 -0.6212 -0.2126
C 0.5955 -0.6538 -0.2654
C -0.0502 -0.6419 1.1430
C -1.3841 0.1226 0.9657
C -1.5027 0.4078 -0.5383
C -0.0622 0.5138 -1.0015
O 0.4361 1.7580 -0.5416
H 2.5676 -1.4418 0.3532
H 0.3219 -1.5861 -0.7716
H -0.1982 -1.6531 1.5164
H 0.5941 -0.1236 1.8517
H -1.3462 1.0601 1.5146
H -2.2319 -0.4470 1.3405
H -2.0608 1.3145 -0.7612
H -1.9811 -0.4267 -1.0540
H 0.0479 0.4309 -2.0857
H 1.3814 1.7568 -0.7252

18
O=C[C@H]1CCC[C@H]1O conformer 2, 6.2 kJ/mol
O -2.4261 0.0669 0.1782
C -1.7023 -0.0912 -0.7794
C -0.3125 -0.6637 -0.7407
C 0.6977 0.3905 -1.2158
C 1.0302 1.2216 0.0473
C 0.5483 0.3848 1.2490
C 0.1828 -0.9878 0.6724
O -0.6919 -1.7546 1.4634
H -2.0498 0.2097 -1.7854
H -0.3159 -1.5383 -1.3968
H 0.3164 1.0010 -2.0346
H 1.5876 -0.1185 -1.5832
H 2.0973 1.4268 0.0970
H 0.5238 2.1848 0.0199
H -0.3491 0.8193 1.6885
H 1.2928 0.2991 2.0370
H 1.0879 -1.5897 0.5712
H -1.5171 -1.2607 1.5120

18
O=C[C@H]1CCC[C@H]1O conformer 3, 9.1 kJ/mol
O -0.2738 3.2868 -0.2741
C 0.1987 2.1957 -0.4907
C -0.4301 0.9064 -0.0412
C -0.5920 -0.1139 -1.1854
C -0.4007 -1.5085 -0.5428
C -0.1875 -1.2404 0.9537
C 0.4098 0.1577 0.9946
O 1.7543 0.1617 0.5199
H 1.1406 2.0895 -1.0532
H -1.3921 1.1476 0.4110
H -1.5623 -0.0040 -1.6643
H 0.1675 0.0588 -1.9478
H -1.2535 -2.1609 -0.7165
H 0.4743 -1.9967 -0.9657
H 0.4555 -1.9761 1.4384
H -1.1398 -1.2303 1.4870
H 0.3548 0.6249 1.9803
H 2.2765 -0.3983 1.0970

18
O=C[C@H]1CCC[C@H]1O conformer 4, 9.6 kJ/mol
O -0.4304 2.6354 0.9161
C 0.4405 1.8164 1.0843
C 0.2567 0.3290 0.9289
C -1.1846 -0.1247 0.6255
C -1.1147 -0.8571 -0.7240
C 0.3276 -1.3572 -0.7904
C 1.1272 -0.1781 -0.2520
O 1.3218 0.8293 -1.2368
H 1.4612 2.1354 1.3555
H 0.6307 -0.1307 1.8475
H -1.8615 0.7263 0.6068
H -1.5274 -0.8049 1.4036
H -1.3108 -0.1646 -1.5463
H -1.8474 -1.6566 -0.8075
H 0.6621 -1.6451 -1.7851
H 0.4531 -2.2108 -0.1205
H 2.1310 -0.4509 0.0642
H 0.4647 1.1089 -1.5695

O=C[C@H]1CCC[C@@H]1O

{"conformer": "1", "shape": "O1-C2-C3-C4 -130°; C6-C7-O8-H18 177°", "delta_e_kj_per_mol": 0.0}
{"conformer": "2", "shape": "O1-C2-C3-C4 6°; C6-C7-O8-H18 67°", "delta_e_kj_per_mol": 4.1}
{"conformer": "3", "shape": "O1-C2-C3-C4 117°; C6-C7-O8-H18 68°", "delta_e_kj_per_mol": 7.8}
{"conformer": "4", "shape": "O1-C2-C3-C4 -115°; C6-C7-O8-H18 -47°", "delta_e_kj_per_mol": 8.5}
{"conformer": "5", "shape": "O1-C2-C3-C4 114°; C6-C7-O8-H18 -61°", "delta_e_kj_per_mol": 11.5}

18
O=C[C@H]1CCC[C@@H]1O conformer 1, 0.0 kJ/mol
O -2.4404 1.3196 0.8007
C -1.5879 1.5073 -0.0389
C -0.5648 0.4813 -0.4156
C 0.8854 0.9904 -0.4191
C 1.7429 -0.2727 -0.1313
C 0.7480 -1.4211 0.1060
C -0.5273 -0.7160 0.5258
O -1.6470 -1.5646 0.4247
H -1.5426 2.4740 -0.5717
H -0.8280 0.1149 -1.4150
H 1.0240 1.7308 0.3696
H 1.1501 1.4695 -1.3590
H 2.4176 -0.4939 -0.9552
H 2.3601 -0.1110 0.7505
H 0.5417 -1.9593 -0.8206
H 1.0920 -2.1429 0.8430
H -0.4244 -0.3431 1.5525
H -2.3990 -1.0633 0.7538

18
O=C[C@H]1CCC[C@@H]1O conformer 2, 4.1 kJ/mol
O 2.6434 -1.1398 -0.6197
C 2.0628 -0.0825 -0.6601
C 0.5724 0.0865 -0.7864
C -0.2290 -1.2213 -0.7269
C -0.9628 -1.1660 0.6184
C -1.2590 0.3207 0.7855
C 0.0533 0.9743 0.3652
O -0.0525 2.3095 -0.0988
H 2.6240 0.8671 -0.5818
H 0.3975 0.6423 -1.7110
H -0.9532 -1.2474 -1.5402
H 0.4217 -2.0870 -0.8246
H -1.8553 -1.7877 0.6431
H -0.3014 -1.5050 1.4186
H -2.0358 0.6333 0.0842
H -1.5660 0.6028 1.7925
H 0.7576 0.9341 1.2061
H -0.3179 2.8661 0.6360

18
O=C[C@H]1CCC[C@@H]1O conformer 3, 7.8 kJ/mol
O -2.4619 -2.1305 -0.4705
C -1.5775 -1.3522 -0.7289
C -0.6763 -0.7013 0.2788
C 0.7924 -1.1335 0.0597
C 1.6081 0.1498 0.2199
C 0.6963 1.1939 -0.4148
C -0.6837 0.8371 0.1345
O -0.8792 1.3546 1.4454
H -1.3684 -1.0780 -1.7838
H -1.0327 -0.9542 1.2747
H 1.0836 -1.9274 0.7430
H 0.9179 -1.5150 -0.9580
H 1.7461 0.3779 1.2769
H 2.5885 0.0890 -0.2483
H 0.6939 1.0738 -1.5016
H 0.9678 2.2250 -0.1901
H -1.4894 1.1800 -0.5221
H -0.9256 2.3110 1.3849

18
O=C[C@H]1CCC[C@@H]1O conformer 4, 8.5 kJ/mol
O 0.6063 -0.7697 -2.5628
C 0.2499 -1.3938 -1.5930
C -0.4892 -0.8183 -0.4141
C 0.4188 -0.9156 0.8472
C 0.7388 0.5426 1.2366
C 0.4212 1.3586 -0.0190
C -0.8119 0.6683 -0.5848
O -1.9993 1.0235 0.1149
H 0.4887 -2.4709 -1.5062
H -1.4068 -1.3968 -0.2904
H 1.3351 -1.4616 0.6161
H -0.0707 -1.4549 1.6548
H 1.7662 0.6656 1.5714
H 0.1021 0.8595 2.0654
H 0.2447 2.4146 0.1747
H 1.2321 1.2685 -0.7435
H -0.9965 0.9206 -1.6247
H -1.8297 0.9597 1.0573

C/C(=C\c1ccncc1)c1ccccc1

{"conformer": "1", "shape": "C2-C3-C4-C5 -142°; C1-C2-C10-C11 -34°", "delta_e_kj_per_mol": 0.0}
{"conformer": "2", "shape": "C2-C3-C4-C5 43°; C1-C2-C10-C11 -140°", "delta_e_kj_per_mol": 0.7}

F/C=C\S

{"conformer": "1", "shape": "C2-C3-S4-H7 0°", "delta_e_kj_per_mol": 0.0}
{"conformer": "2", "shape": "C2-C3-S4-H7 -179°", "delta_e_kj_per_mol": 4.9}

7
F/C=C\S conformer 1, 0.0 kJ/mol
F -0.2899 -1.6251 -0.1666
C -0.6821 -0.3746 -0.4678
C -0.0147 0.6831 -0.0240
S 1.4157 0.6623 0.9776
H -1.5648 -0.3413 -1.0848
H -0.3722 1.6644 -0.2949
H 1.5080 -0.6689 1.0606

7
F/C=C\S conformer 2, 4.9 kJ/mol
F 1.5563 -0.8487 0.9109
C 1.1079 0.0323 0.0029
C -0.1922 0.1973 -0.2028
S -1.4061 -0.7058 0.6810
H 1.8933 0.5612 -0.5112
H -0.5100 0.9154 -0.9408
H -2.4491 -0.1516 0.0600

CCc1c(CCc2cnns2)c[nH]c1[C@H](CC)c1ncsn1

{"conformer": "1", "shape": "C1-C2-C3-C4 -76°; C3-C4-C5-C6 -96°; C4-C5-C6-C7 62°; C5-C6-C7-C8 -83°; N13-C14-C15-C16 90°; hydrogen bond N13-H···N19 2.14 Å", "delta_e_kj_per_mol": 0.0}
{"conformer": "2", "shape": "C1-C2-C3-C4 -78°; C3-C4-C5-C6 -79°; C4-C5-C6-C7 178°; C5-C6-C7-C8 -108°; N13-C14-C15-C16 64°", "delta_e_kj_per_mol": 0.3}
{"conformer": "3", "shape": "C1-C2-C3-C4 90°; C3-C4-C5-C6 81°; C4-C5-C6-C7 -176°; C5-C6-C7-C8 121°; N13-C14-C15-C16 71°", "delta_e_kj_per_mol": 0.4}
{"conformer": "4", "shape": "C1-C2-C3-C4 -82°; C3-C4-C5-C6 -166°; C4-C5-C6-C7 62°; C5-C6-C7-C8 -142°; N13-C14-C15-C16 71°; hydrogen bond N13-H···N19 2.27 Å", "delta_e_kj_per_mol": 1.8}
{"conformer": "5", "shape": "C1-C2-C3-C4 -84°; C3-C4-C5-C6 -80°; C4-C5-C6-C7 177°; C5-C6-C7-C8 -114°; N13-C14-C15-C16 74°; hydrogen bond N13-H···N22 2.30 Å", "delta_e_kj_per_mol": 3.2}